Geometry and vibrations (calculated, gas phase, Å, at the energy minimum)

C=C[C@@H](O)n1nnnc1/C(=N/O)N(C)[C@H]1C[C@@H](C)[C@@H]2CCS[C@H]21, C14H22N6O2S:

Vibrational wavenumbers, cm⁻¹: 20, 24, 32, 45, 75, 78, 89, 108, 119, 140, 146, 160, 180, 202, 208, 216, 237, 260, 281, 293, 307, 341, 359, 370, 393, 429, 437, 456, 460, 475, 488, 535, 562, 586, 654, 678, 690, 693, 716, 725, 732, 773, 818, 820, 828, 848, 879, 901, 914, 945, 953, 966, 971, 978, 1012, 1017, 1022, 1037, 1039, 1048, 1071, 1094, 1098, 1118, 1122, 1129, 1154, 1159, 1163, 1173, 1176, 1191, 1199, 1226, 1251, 1265, 1286, 1288, 1296, 1303, 1310, 1316, 1321, 1325, 1343, 1353, 1360, 1376, 1385, 1407, 1417, 1424, 1446, 1449, 1454, 1484, 1491, 1491, 1498, 1503, 1504, 1506, 1508, 1516, 1557, 1627, 1698, 2986, 3018, 3021, 3027, 3029, 3042, 3052, 3059, 3072, 3099, 3103, 3104, 3108, 3110, 3121, 3132, 3145, 3159, 3171, 3256, 3360, 3582
Zero-point energy: 977 kJ/mol
Entropy at 298.15 K (vibrations below 60 cm^-1 counted as 60): 648.5 J/(mol K)
Rotational constants (GHz): 0.448, 0.151, 0.145

45
C=C[C@@H](O)n1nnnc1/C(=N/O)N(C)[C@H]1C[C@@H](C)[C@@H]2CCS[C@H]21 C14H22N6O2S
H -0.9899 1.3266 4.3796
H 2.5532 1.2586 1.2899
C 2.3869 -3.6637 -1.8455
H 3.1299 -4.8103 -0.2541
C -2.0238 2.4589 2.8330
H -0.2731 3.3377 1.0350
O -0.0147 -3.6265 -2.2745
H -2.9556 2.0691 3.2422
H 1.3638 -3.5723 -3.7225
O -0.1161 -1.8313 1.1978
H -2.3848 2.9433 0.0119
C 2.2651 -4.5027 -0.8225
N 0.9805 0.3045 0.2956
C -1.5696 1.7449 1.5796
H -3.4271 0.0873 0.3169
N 1.4052 0.4047 -2.6067
C 2.4178 0.5462 0.4808
N 1.7157 0.0641 -3.8777
C -0.8753 2.2615 3.8348
N 1.2976 -1.7447 -2.8532
H -3.9361 1.2121 -0.9431
N 0.2117 -1.8644 -0.1239
N 1.6535 -1.2155 -4.0353
C -1.1230 1.3241 -0.7008
H 1.3034 -4.9039 -0.5381
C 1.2304 -3.2180 -2.7019
H -0.8011 3.0756 4.5506
S 0.6976 2.1619 2.8734
H -0.1390 -3.2648 -1.3796
C -2.2344 1.8793 0.2204
H -4.3096 1.5565 0.7445
H 3.3547 -3.2754 -2.1401
H -1.4782 0.6731 1.8040
H 2.8771 0.9390 -0.4301
C 0.2469 1.5554 0.0035
C 1.1479 -0.7294 -1.9798
C 0.7550 -0.7859 -0.5725
C -3.5544 1.1442 0.0755
H 0.8884 2.1883 -0.6115
H -1.1309 1.7637 -1.6956
C -0.1799 2.2789 1.2932
H 0.1919 -0.9396 1.4896
H -2.1616 3.5213 2.6202
H -1.2994 0.2538 -0.8274
H 2.9036 -0.3858 0.7644

C=C[C@@H](OC(C)C)N1CCC[C@@H](C(C)=O)C1, C13H23NO2:

Vibrational wavenumbers, cm⁻¹: 37, 39, 42, 56, 77, 112, 127, 136, 143, 172, 212, 220, 243, 254, 265, 293, 321, 352, 364, 379, 431, 450, 468, 481, 532, 546, 575, 603, 626, 734, 800, 836, 858, 876, 914, 925, 933, 946, 953, 956, 965, 985, 994, 1003, 1023, 1034, 1058, 1076, 1114, 1146, 1154, 1158, 1170, 1181, 1189, 1209, 1214, 1221, 1256, 1303, 1316, 1320, 1328, 1344, 1358, 1370, 1378, 1383, 1387, 1393, 1403, 1409, 1418, 1422, 1434, 1449, 1476, 1483, 1486, 1488, 1492, 1493, 1498, 1502, 1512, 1514, 1692, 1762, 2939, 2950, 2978, 3008, 3020, 3036, 3037, 3038, 3040, 3044, 3083, 3085, 3090, 3102, 3114, 3116, 3117, 3122, 3126, 3150, 3161, 3163, 3253
Zero-point energy: 909 kJ/mol
Entropy at 298.15 K (vibrations below 60 cm^-1 counted as 60): 566.1 J/(mol K)
Rotational constants (GHz): 0.823, 0.274, 0.265

39
C=C[C@@H](OC(C)C)N1CCC[C@@H](C(C)=O)C1 C13H23NO2
H 0.8274 -0.9252 2.7548
H -1.5047 -3.5797 -0.1246
N 0.0253 0.0078 0.2627
H 2.0968 2.5977 0.3303
H -4.3838 -1.1687 0.0579
H 3.3421 1.8535 -3.1232
H 4.1198 2.7177 -1.8053
H 1.7759 3.0411 -1.3420
C 3.9971 1.7343 -2.2609
H -1.5883 -1.2807 -1.1419
C -0.3441 1.3219 0.7735
H 2.0287 0.0801 0.9945
C -2.4502 -3.1134 -0.3987
H -1.4167 1.3227 0.9605
C -2.3357 -1.5999 -0.4110
C -3.6563 -0.9294 -0.7175
C 1.9159 0.9024 -0.9797
H -3.5344 0.1516 -0.7553
H -0.8288 -0.9705 4.5238
H -0.0729 -2.0025 0.6393
H 1.7022 -1.1144 -0.2577
H -0.5427 2.2221 -1.1564
H -0.2279 3.3719 0.1433
H -4.0458 -1.2729 -1.6753
O 4.0923 -0.0294 -0.6728
C 1.4620 -0.1022 0.0684
C 1.5228 2.3238 -0.5610
O -1.9256 -1.1335 0.8773
C 0.0331 2.3857 -0.2428
H 1.4017 0.6763 -1.9214
H 4.9704 1.3662 -2.5701
C -0.5357 -1.0922 1.0437
C -1.1313 -1.0379 3.4884
H -3.2067 -3.4223 0.3224
H 0.1606 1.5361 1.7292
C 3.4028 0.7861 -1.2478
H -2.7355 -3.4826 -1.3840
C -0.2261 -1.0134 2.5134
H -2.1837 -1.1280 3.2659

C=C[C@@H](OC(C)C)N1CCC[C@H](C(C)=O)C1, C13H23NO2:

Vibrational wavenumbers, cm⁻¹: 37, 41, 46, 59, 92, 100, 127, 129, 154, 192, 214, 223, 241, 254, 271, 293, 318, 346, 358, 382, 431, 453, 467, 497, 517, 555, 577, 619, 622, 723, 800, 839, 864, 880, 918, 921, 932, 943, 952, 954, 960, 991, 1000, 1005, 1026, 1034, 1045, 1078, 1126, 1134, 1151, 1156, 1162, 1183, 1185, 1206, 1211, 1221, 1252, 1303, 1307, 1316, 1322, 1346, 1360, 1370, 1375, 1379, 1387, 1396, 1406, 1408, 1416, 1423, 1430, 1444, 1476, 1484, 1486, 1487, 1491, 1494, 1501, 1502, 1513, 1516, 1695, 1762, 2966, 2969, 2997, 3005, 3010, 3022, 3035, 3038, 3042, 3045, 3083, 3085, 3090, 3099, 3115, 3117, 3118, 3124, 3130, 3154, 3161, 3170, 3252
Zero-point energy: 910 kJ/mol
Entropy at 298.15 K (vibrations below 60 cm^-1 counted as 60): 564.0 J/(mol K)
Rotational constants (GHz): 0.798, 0.315, 0.253

39
C=C[C@@H](OC(C)C)N1CCC[C@H](C(C)=O)C1 C13H23NO2
C 1.1680 -1.0812 0.0762
C -0.7213 0.5529 -2.7167
H -0.7663 0.8112 0.5443
C -4.7324 0.8364 -0.7165
H -2.7957 1.1535 -2.6256
H 1.2991 -0.0889 -2.3199
H -4.6651 1.8018 -1.2197
H -4.9174 0.0821 -1.4802
C 2.6000 -1.0290 2.7905
H 2.4702 -1.0623 3.8723
H 3.9003 -0.8152 -0.1294
H 0.6222 -0.2716 2.4305
O -3.3535 0.7420 1.2151
C 1.6557 -0.0122 2.1739
H -5.5525 0.8682 -0.0059
H 2.4214 -2.0280 2.3941
C -2.2669 0.0850 -0.8073
H -0.4299 1.2813 -3.4747
C -1.0381 -0.1367 0.0578
H 1.2505 2.0996 2.2001
C 3.4838 -1.6038 -0.7384
C 1.9489 1.3940 2.6459
N 0.0585 -0.6594 -0.7482
H 1.7532 -2.6171 -1.3679
O 1.7848 0.0049 0.7528
H -2.5597 -0.8743 -1.2500
H -1.2675 -0.8514 0.8485
H 3.6321 -0.7559 2.5710
H -0.9656 -0.3802 -3.2288
C -3.4413 0.5685 0.0179
H -1.7347 2.0376 -1.5333
H 4.1550 -2.1945 -1.3448
C 2.1741 -1.8343 -0.7482
C 0.4439 0.3068 -1.7743
H 0.7464 -1.7669 0.8207
C -1.9433 1.0486 -1.9537
H 0.7550 1.2557 -1.3144
H 1.8677 1.4563 3.7303
H 2.9606 1.6766 2.3560

C=C[C@@](O[C@@H](C)Cl)(c1nnno1)[C@@H]1SCC[C@@H]1Cl, C10H13Cl2N3O2S:

Vibrational wavenumbers, cm⁻¹: 22, 40, 48, 70, 78, 91, 97, 125, 133, 158, 178, 204, 252, 261, 265, 283, 311, 346, 354, 371, 415, 450, 475, 511, 532, 560, 652, 665, 682, 689, 708, 728, 761, 787, 829, 850, 908, 935, 960, 966, 975, 1006, 1016, 1024, 1038, 1047, 1063, 1082, 1106, 1135, 1140, 1162, 1178, 1192, 1209, 1251, 1269, 1285, 1286, 1326, 1332, 1348, 1368, 1382, 1398, 1425, 1443, 1464, 1487, 1490, 1497, 1508, 1570, 1683, 3056, 3082, 3089, 3097, 3107, 3130, 3137, 3148, 3154, 3156, 3158, 3232, 3250
Zero-point energy: 609 kJ/mol
Entropy at 298.15 K (vibrations below 60 cm^-1 counted as 60): 578.8 J/(mol K)
Rotational constants (GHz): 0.386, 0.311, 0.252

31
C=C[C@@](O[C@@H](C)Cl)(c1nnno1)[C@@H]1SCC[C@@H]1Cl C10H13Cl2N3O2S
N 0.6813 2.3384 1.0086
S -1.1613 -0.6996 2.1825
C -1.6000 -1.9195 -0.0511
H -2.5278 -2.2958 0.3720
N 0.2083 3.3875 1.7694
H 3.9615 0.5440 -0.6505
C -0.8534 0.8858 -1.6578
O 0.7737 -0.1788 -0.1887
C -0.4753 0.4905 -0.2477
H 0.9186 -1.9169 2.0260
H -2.4817 0.0176 0.3339
H -0.3997 -2.8976 2.6885
H -1.3705 2.9247 -1.3488
C 1.8466 0.3643 -0.9021
H 2.9971 0.7513 0.8302
H -0.6756 -3.7719 0.5202
Cl -1.7749 -2.1864 -1.8115
H 1.6646 1.4004 -1.1697
C -0.3934 1.7224 0.6276
C -0.1279 -2.1845 1.9149
N -1.0339 3.4051 1.8352
C -1.2645 2.0953 -2.0340
C 3.1007 0.1848 -0.0929
H -1.5208 2.2799 -3.0667
O -1.5046 2.2908 1.0640
C -0.4236 -2.7134 0.5043
H 3.2410 -0.8696 0.1367
C -1.5067 -0.4616 0.4126
Cl 2.0232 -0.5055 -2.4817
H 0.4376 -2.5745 -0.1415
H -0.7586 0.0929 -2.3820

C=C[C@@](O[C@@H](C)Cl)(c1nnno1)[C@@H]1SCC[C@H]1Cl, C10H13Cl2N3O2S:

Vibrational wavenumbers, cm⁻¹: 30, 42, 46, 50, 68, 75, 92, 114, 134, 170, 200, 216, 252, 259, 272, 288, 316, 350, 354, 367, 411, 454, 469, 502, 525, 550, 659, 667, 681, 693, 699, 710, 780, 799, 821, 885, 916, 935, 963, 971, 973, 998, 1012, 1030, 1039, 1045, 1068, 1083, 1102, 1122, 1151, 1163, 1167, 1182, 1209, 1224, 1270, 1292, 1301, 1319, 1333, 1358, 1376, 1386, 1397, 1426, 1439, 1461, 1484, 1491, 1494, 1495, 1570, 1687, 3058, 3063, 3069, 3102, 3117, 3119, 3123, 3138, 3146, 3155, 3156, 3197, 3247
Zero-point energy: 608 kJ/mol
Entropy at 298.15 K (vibrations below 60 cm^-1 counted as 60): 582.4 J/(mol K)
Rotational constants (GHz): 0.365, 0.298, 0.240

31
C=C[C@@](O[C@@H](C)Cl)(c1nnno1)[C@@H]1SCC[C@H]1Cl C10H13Cl2N3O2S
N 0.5135 2.4968 -1.6030
C -2.8619 -1.0014 -0.6021
O -0.0884 0.0184 0.9234
H 0.4836 0.4605 4.1394
H -0.4247 1.5213 3.0376
H 2.9892 1.4965 -0.9050
H -0.0735 0.0040 -2.3780
C -0.4708 -0.2369 -1.3951
Cl 0.3197 -2.6710 -2.4169
C 2.9827 0.4221 -0.7821
H 1.9178 -1.3398 -0.4038
Cl 1.3142 -1.6564 2.3968
O 0.6294 2.5989 0.5784
H -0.9791 -0.1376 3.3378
N 0.5878 3.8133 -1.1993
N 0.6551 3.9264 0.0385
C 1.8761 -0.2644 -0.5080
H -0.2801 -2.0576 -0.2479
C 0.5388 1.8300 -0.4916
S -2.1277 0.5189 -1.2601
H -2.4210 -2.1099 -2.3867
C 0.5005 0.3311 -0.3383
H -3.9273 -0.9877 -0.8176
H 3.9234 -0.0930 -0.9081
H -2.7091 -1.0562 0.4747
C -0.1040 0.4985 3.2260
C -2.1281 -2.1091 -1.3373
C 0.7176 0.0258 2.0585
C -0.6527 -1.7577 -1.2248
H 1.6211 0.6111 1.9109
H -2.3222 -3.0951 -0.9166

C=C[C@@](O[C@@H](C)Cl)(c1nnno1)[C@H]1SCC[C@@H]1Cl, C10H13Cl2N3O2S:

Vibrational wavenumbers, cm⁻¹: 38, 47, 58, 70, 77, 88, 95, 121, 151, 160, 178, 208, 245, 252, 265, 278, 307, 356, 375, 389, 403, 435, 495, 530, 564, 625, 652, 681, 687, 693, 697, 719, 764, 782, 831, 887, 918, 927, 962, 969, 979, 1008, 1011, 1020, 1032, 1054, 1065, 1085, 1108, 1122, 1146, 1151, 1158, 1172, 1192, 1228, 1278, 1300, 1311, 1315, 1320, 1354, 1362, 1372, 1402, 1426, 1428, 1452, 1482, 1492, 1495, 1496, 1568, 1694, 3052, 3068, 3078, 3104, 3114, 3121, 3127, 3138, 3139, 3158, 3164, 3188, 3262
Zero-point energy: 609 kJ/mol
Entropy at 298.15 K (vibrations below 60 cm^-1 counted as 60): 577.7 J/(mol K)
Rotational constants (GHz): 0.458, 0.272, 0.222

31
C=C[C@@](O[C@@H](C)Cl)(c1nnno1)[C@H]1SCC[C@@H]1Cl C10H13Cl2N3O2S
N -1.7784 2.1516 -0.5009
H 0.6541 -0.8225 2.7400
S 1.1066 1.5309 -1.8393
O -1.0173 2.5525 1.5078
Cl -3.3318 0.0946 1.7031
C 1.3092 -0.0273 2.4197
C 2.5627 -0.6215 -1.2366
H 3.4517 1.1419 -2.1613
C 1.1204 -1.0708 -1.0828
Cl 0.6371 -2.0579 -2.5046
H -2.3263 -2.6503 1.5958
H 3.1991 -1.4470 -1.5508
N -1.9477 3.5646 1.1466
C -2.5236 -2.2510 0.6038
H -2.4078 -0.3269 -0.3918
C -2.2156 -0.7791 0.5785
O -0.8945 -0.5995 0.9894
C -0.9975 1.7554 0.4551
C -0.1578 0.5014 0.4577
H -1.8907 -2.7586 -0.1235
H 2.9077 -0.2654 -0.2661
H 1.6968 1.5094 1.0347
C 2.5645 0.5187 -2.2400
H -3.5676 -2.4173 0.3533
H 0.9711 -1.7098 -0.2172
H 2.4744 0.1487 -3.2588
N -2.3562 3.2981 -0.0024
H -0.7028 -0.0093 -1.5491
H 2.1945 0.1741 3.0045
C 1.0429 0.7042 1.3423
C 0.2226 0.1681 -1.0068